Distorted molecules: computed positions (nm), relaxed positions (nm), forces (kJ/mol/nm, ±9) and work on the way back, half of force times distance (kJ/mol); atoms in the order of the SMILES, hydrogens last

## Fc1ccc(-c2cccc(C[SiH3])c2)cc1

atom	x (nm)	y (nm)	z (nm)	x0 (nm)	y0 (nm)	z0 (nm)	Fx (kJ/mol/nm)	Fy (kJ/mol/nm)	Fz (kJ/mol/nm)	work (kJ/mol)
F1	-0.0697	0.5192	0.2323	-0.0688	0.5176	0.2286	399	-1037	-768	2.4
C2	-0.0386	0.4020	0.1657	-0.0394	0.4027	0.1655	-1	851	261	0.3
C3	0.0389	0.4061	0.0501	0.0369	0.4075	0.0503	-410	489	470	0.8
C4	0.0672	0.2854	-0.0147	0.0669	0.2882	-0.0143	635	918	-352	1.1
C5	0.0224	0.1641	0.0348	0.0217	0.1657	0.0352	-708	-302	845	0.2
C6	0.0549	0.0374	-0.0343	0.0546	0.0393	-0.0340	-1007	399	306	0.6
C7	0.1789	0.0187	-0.0910	0.1814	0.0191	-0.0894	2302	1664	294	3.4
C8	0.2136	-0.0980	-0.1540	0.2112	-0.1002	-0.1537	-1341	-973	-216	2.6
C9	0.1144	-0.1990	-0.1633	0.1158	-0.2007	-0.1636	2309	-751	-849	2.4
C10	-0.0087	-0.1829	-0.1069	-0.0117	-0.1826	-0.1097	-948	78	-70	1.5
C11	-0.1120	-0.2882	-0.1133	-0.1151	-0.2913	-0.1176	-524	-1546	-940	5.2
Si12	-0.1230	-0.3928	0.0415	-0.1221	-0.3892	0.0426	645	790	384	1.9
C13	-0.0405	-0.0632	-0.0458	-0.0404	-0.0624	-0.0451	-770	626	834	0.5
C14	-0.0568	0.1636	0.1536	-0.0551	0.1654	0.1520	859	1577	-1182	3.1
C15	-0.0862	0.2841	0.2189	-0.0862	0.2837	0.2180	229	-748	-516	0.4
H16	0.0710	0.5052	0.0154	0.0705	0.5028	0.0121	-12	-637	-44	0.8
H17	0.1292	0.2904	-0.1054	0.1245	0.2906	-0.1058	-415	-182	427	0.9
H18	0.2572	0.1008	-0.0784	0.2568	0.0961	-0.0801	-1130	-1172	-229	3.2
H19	0.3102	-0.1129	-0.1975	0.3097	-0.1153	-0.1957	294	-14	-93	-0.1
H20	0.1413	-0.2944	-0.2150	0.1399	-0.2935	-0.2139	-364	875	505	0.9
H21	-0.0942	-0.3590	-0.1973	-0.0928	-0.3595	-0.1999	172	382	383	-0.5
H22	-0.2111	-0.2496	-0.1362	-0.2138	-0.2490	-0.1367	-113	326	156	0.2
H23	-0.1590	-0.3012	0.1518	-0.1606	-0.2990	0.1531	-59	-85	87	0.0
H24	-0.2200	-0.4993	0.0338	-0.2212	-0.4984	0.0330	-427	-438	-151	0.1
H25	0.0110	-0.4475	0.0713	0.0108	-0.4464	0.0717	-40	-90	-29	-0.1
H26	-0.1435	-0.0480	-0.0049	-0.1396	-0.0466	-0.0046	997	-123	-358	1.8
H27	-0.0936	0.0726	0.1909	-0.0891	0.0714	0.1931	-316	-958	482	0.4
H28	-0.1439	0.2843	0.3087	-0.1446	0.2843	0.3088	-258	84	363	0.1

Sum of the work: 34.3 kJ/mol. Energy above the relaxed shape: 34.8 kJ/mol

## C[Si](C)(C)[C@@H]1COC(=O)[C@@H]1C#N

atom	x (nm)	y (nm)	z (nm)	x0 (nm)	y0 (nm)	z0 (nm)	Fx (kJ/mol/nm)	Fy (kJ/mol/nm)	Fz (kJ/mol/nm)	work (kJ/mol)
C1	0.0697	-0.1734	0.1664	0.0881	-0.1540	0.1604	4189	5475	-3042	100.8
Si2	-0.0136	-0.1047	0.0159	-0.0185	-0.1060	0.0152	643	-230	-94	-1.4
C3	0.0688	-0.1476	-0.1451	0.0608	-0.1552	-0.1461	-609	-830	-1540	6.4
C4	-0.1722	-0.1865	0.0309	-0.1875	-0.1839	0.0284	-5593	6372	815	50.1
C5	-0.0478	0.0833	0.0256	-0.0457	0.0819	0.0239	2601	-1342	-228	3.9
C6	-0.0910	0.1506	-0.0932	-0.0981	0.1493	-0.1026	-376	1089	-5873	28.2
O7	-0.0708	0.3005	-0.0853	-0.0735	0.2904	-0.0851	-1463	-2566	46	14.9
C8	0.0190	0.3120	0.0075	0.0260	0.3103	0.0035	2682	3031	49	6.7
O9	0.0635	0.4221	0.0367	0.0674	0.4178	0.0341	-342	-1659	474	2.3
C10	0.0682	0.1744	0.0495	0.0728	0.1738	0.0577	3171	-242	3838	23.1
C11	0.1984	0.1323	-0.0154	0.1973	0.1358	-0.0093	-28444	7357	19076	86.7
N12	0.2762	0.1146	-0.0733	0.2937	0.1024	-0.0639	27041	-6455	-19466	184.5
H13	0.0481	-0.1236	0.2523	0.0433	-0.1226	0.2548	-1151	753	2622	6.4
H14	0.1946	-0.1013	0.1522	0.1876	-0.1096	0.1532	-2897	-2105	240	19.0
H15	0.0997	-0.2689	0.1720	0.1007	-0.2624	0.1642	772	-3273	248	-11.2
H16	0.0673	-0.2570	-0.1637	0.0750	-0.2634	-0.1479	803	150	887	9.6
H17	-0.0007	-0.1346	-0.2324	-0.0022	-0.1293	-0.2313	351	1024	638	2.8
H18	0.1674	-0.1029	-0.1692	0.1582	-0.1083	-0.1599	-669	-396	230	5.2
H19	-0.2541	-0.1467	-0.0441	-0.2521	-0.1534	-0.0541	1568	-737	731	0.4
H20	-0.1781	-0.2824	0.0265	-0.1798	-0.2928	0.0253	158	-5949	-577	31.1
H21	-0.2432	-0.1661	0.1286	-0.2372	-0.1568	0.1217	2217	-74	-1673	12.1
H22	-0.1176	0.0862	0.1026	-0.1195	0.0990	0.1029	-1298	667	1381	5.7
H23	-0.0388	0.1287	-0.2010	-0.0447	0.1172	-0.1921	-735	-65	2777	14.9
H24	-0.1922	0.1378	-0.1123	-0.2049	0.1367	-0.1173	-1878	-69	-418	13.0
H25	0.1012	0.1800	0.1588	0.0925	0.1829	0.1642	-738	77	-1144	0.2

Sum of the work: 615.4 kJ/mol. Energy above the relaxed shape: 627.9 kJ/mol

## CC(=O)O[C@@H](C=O)CO

atom	x (nm)	y (nm)	z (nm)	x0 (nm)	y0 (nm)	z0 (nm)	Fx (kJ/mol/nm)	Fy (kJ/mol/nm)	Fz (kJ/mol/nm)	work (kJ/mol)
C1	0.1448	0.1459	0.2025	0.1353	0.1324	0.1978	-8901	-21189	-5775	198.9
C2	0.0742	0.1210	0.0609	0.0697	0.1280	0.0634	-1664	6355	-1968	23.5
O3	0.0705	0.2100	-0.0382	0.0804	0.2099	-0.0236	1141	-4213	4651	39.8
O4	-0.0182	0.0213	0.0589	-0.0068	0.0165	0.0505	1670	1049	-2172	16.1
C5	-0.0565	0.0123	-0.0863	-0.0585	-0.0060	-0.0797	-185	-9197	6141	104.6
C6	0.0410	-0.0535	-0.1654	0.0515	-0.0547	-0.1720	4900	-642	-4226	40.1
O7	0.1606	-0.0706	-0.1351	0.1659	-0.0683	-0.1381	-2642	66	224	-7.3
C8	-0.1732	-0.1165	-0.0623	-0.1676	-0.1103	-0.0666	12880	-2629	-11247	52.1
O9	-0.1085	-0.2271	-0.0208	-0.1169	-0.2339	-0.0214	-519	-1845	-1423	8.9
H10	0.1669	0.2229	0.2216	0.1785	0.2306	0.2136	6090	17953	3850	89.0
H11	0.2054	0.0570	0.1872	0.2137	0.0570	0.2000	1455	618	1027	12.6
H12	0.0662	0.1052	0.2777	0.0635	0.1089	0.2759	1145	827	-1123	1.0
H13	-0.1077	0.0833	-0.1179	-0.0995	0.0865	-0.1212	-3806	6449	-2786	-0.7
H14	0.0214	-0.0824	-0.2865	0.0180	-0.0780	-0.2746	-498	686	3064	20.6
H15	-0.2063	-0.1297	-0.1670	-0.2119	-0.1287	-0.1644	-21	-395	540	0.6
H16	-0.2381	-0.0864	-0.0164	-0.2453	-0.0718	-0.0003	-11884	5659	9189	158.1
H17	-0.0708	-0.2157	0.0623	-0.0703	-0.2181	0.0611	840	449	2036	-1.6

Sum of the work: 756.3 kJ/mol. Energy above the relaxed shape: 686.3 kJ/mol

## CS[C@@H](O)C(=O)CC1CCC1

atom	x (nm)	y (nm)	z (nm)	x0 (nm)	y0 (nm)	z0 (nm)	Fx (kJ/mol/nm)	Fy (kJ/mol/nm)	Fz (kJ/mol/nm)	work (kJ/mol)
C1	0.0991	0.1473	-0.2411	0.0991	0.1473	-0.2411	-21	-31	-4	0.0
S2	-0.0041	0.2430	-0.1286	-0.0041	0.2430	-0.1286	12	9	5	0.0
C3	-0.1594	0.1471	-0.1417	-0.1594	0.1471	-0.1417	-5	-20	13	0.0
O4	-0.2071	0.1354	-0.2713	-0.2071	0.1354	-0.2713	11	-6	0	0.0
C5	-0.1308	0.0102	-0.0824	-0.1308	0.0102	-0.0824	-60	-2	-30	0.0
O6	-0.1178	-0.0838	-0.1584	-0.1178	-0.0838	-0.1584	9	14	36	0.0
C7	-0.1180	-0.0026	0.0669	-0.1180	-0.0026	0.0669	-37	53	-271	0.0
C8	-0.0154	-0.1059	0.1080	-0.0154	-0.1059	0.1080	-192	1500	-2982	0.0
C9	0.1339	-0.0758	0.0811	0.1339	-0.0758	0.0811	1353	23	-2174	0.0
C10	0.1664	-0.1423	0.2167	0.1664	-0.1423	0.2167	3150	817	-975	0.0
C11	0.0343	-0.0962	0.2407	0.0193	-0.1194	0.2578	-5379	-6844	6668	176.7
H12	0.0530	0.1440	-0.3395	0.0530	0.1440	-0.3395	11	1	12	0.0
H13	0.1166	0.0464	-0.2042	0.1166	0.0464	-0.2042	-1	17	-7	0.0
H14	0.1937	0.2002	-0.2476	0.1937	0.2002	-0.2476	13	8	-3	0.0
H15	-0.2299	0.2023	-0.0795	-0.2299	0.2023	-0.0795	-2	3	-5	0.0
H16	-0.1860	0.0446	-0.2978	-0.1860	0.0446	-0.2978	-5	3	-2	0.0
H17	-0.2173	-0.0306	0.1038	-0.2173	-0.0306	0.1038	8	-14	22	0.0
H18	-0.0940	0.0948	0.1098	-0.0940	0.0948	0.1098	8	-8	-10	0.0
H19	-0.0416	-0.2030	0.0660	-0.0416	-0.2030	0.0660	69	-78	519	0.0
H20	0.1525	0.0318	0.0841	0.1525	0.0318	0.0841	-15	-33	-5	0.0
H21	0.1787	-0.1177	-0.0087	0.1787	-0.1177	-0.0087	112	39	-192	0.0
H22	0.1878	-0.2483	0.2045	0.1878	-0.2483	0.2045	-516	17	189	0.0
H23	0.2439	-0.0971	0.2782	0.2439	-0.0971	0.2782	199	-34	-169	0.0
H24	-0.0311	-0.1969	0.3152	-0.0311	-0.1969	0.3152	1262	2376	-1325	0.0
H25	0.0074	-0.0238	0.3089	0.0074	-0.0238	0.3089	17	2189	691	0.0

Sum of the work: 176.7 kJ/mol. Energy above the relaxed shape: 216.5 kJ/mol

## C#CCc1cc(C#N)no1

atom	x (nm)	y (nm)	z (nm)	x0 (nm)	y0 (nm)	z0 (nm)	Fx (kJ/mol/nm)	Fy (kJ/mol/nm)	Fz (kJ/mol/nm)	work (kJ/mol)
C1	-0.1663	0.2020	-0.1846	-0.1731	0.1961	-0.1805	-2694	118	-2890	2.9
C2	-0.0954	0.1895	-0.0934	-0.0942	0.1871	-0.0899	3392	-451	4079	9.7
C3	-0.0014	0.1752	0.0190	0.0013	0.1745	0.0196	2438	1562	-2255	2.1
C4	0.0435	0.0390	0.0423	0.0367	0.0321	0.0461	-2283	-3881	-434	20.3
C5	-0.0077	-0.0860	-0.0101	-0.0001	-0.0856	-0.0095	3069	2303	2200	12.8
C6	0.0695	-0.1781	0.0640	0.0732	-0.1807	0.0664	1614	348	1843	4.7
C7	0.0789	-0.3197	0.0481	0.0732	-0.3228	0.0515	-945	-852	-353	3.4
N8	0.0634	-0.4334	0.0277	0.0696	-0.4373	0.0355	409	688	173	0.6
N9	0.1498	-0.1270	0.1639	0.1474	-0.1247	0.1593	-2234	1346	-2481	9.9
O10	0.1214	0.0181	0.1463	0.1241	0.0107	0.1463	989	-1252	272	6.0
H11	-0.2438	0.1985	-0.2546	-0.2424	0.2053	-0.2603	-348	213	-665	2.4
H12	0.0977	0.2348	-0.0028	0.0923	0.2300	-0.0037	-1793	-723	209	6.5
H13	-0.0371	0.2160	0.1083	-0.0400	0.2183	0.1106	-776	641	1309	3.4
H14	-0.0675	-0.1059	-0.0928	-0.0680	-0.1027	-0.0908	-836	-62	-1007	-0.9

Sum of the work: 83.8 kJ/mol. Energy above the relaxed shape: 87.5 kJ/mol